**Calculated electron affinities of radicals (gas phase, 298.15 K, from a machine-learned potential, ±0.5 kcal/mol)**

radical: anion | electron affinity (kcal/mol)
- CC(C)(C)CCCC[CH]C#N: CC(C)(C)CCCC[CH-]C#N | 34.7
- CC(C)(C)CCCC[CH]C(=O)O: CC(C)(C)CCCC[CH-]C(=O)O | 38.9
- CC(C)(C)CCCCCC([O])=O: CC(C)(C)CCCCCC(=O)[O-] | 79.7